## Proton affinities, calculated (isolated molecules, 298.15 K, machine-learned potential, ±0.03 eV)

### Fc1nonc1NCNC1CCSC1

ion formed: atom; proton affinity (eV)
Fc1nonc1NC[NH2+]C1CCSC1: N; 9.664
Fc1no[nH+]c1NCNC1CCSC1: N; 9.372
Fc1nonc1[NH2+]CNC1CCSC1: N; 9.040
Fc1nonc1NCNC1CC[SH+]C1: S; 8.806
Fc1[nH+]onc1NCNC1CCSC1: N; 8.466

### OCc1cccc2ccc(F)cc12

[OH2+]Cc1cccc2ccc(F)cc12: O; 8.290

### CC(=O)c1cccc(C(=O)NC[N+](=O)[O-])c1

CC(=O)c1cccc(C(=[OH+])NC[N+](=O)[O-])c1: O; 8.896
CC(=[OH+])c1cccc(C(=O)NC[N+](=O)[O-])c1: O; 8.693

### COC(=O)CNc1cccc([N+](=O)[O-])c1

COC(=O)C[NH2+]c1cccc([N+](=O)[O-])c1: N; 9.082
COC(=[OH+])CNc1cccc([N+](=O)[O-])c1: O; 8.682